Calculated bond lengths and angles of CNc1nncc2c1CCC[C@H]2F (isolated molecules, atoms numbered as in the SMILES, hydrogens last):

bond,length (Å)
C1-N2,1.451
N2-C3,1.371
C3:N4,1.329
N4:N5,1.340
N5:C6,1.317
C6:C7,1.406
C7:C8,1.372
C8-C9,1.502
C9-C10,1.524
C10-C11,1.522
C11-C12,1.512
C12-F13,1.400
C8:C3,1.420
C12-C7,1.502

angle,value (degrees)
C1-N2-C3,119.8
N2-C3-N4,116.5
N2-C3-C8,119.9
N4-C3-C8,123.6
C3-N4-N5,119.8
N4-N5-C6,119.2
N5-C6-C7,123.7
C6-C7-C8,117.9
C6-C7-C12,120.2
C8-C7-C12,121.9
C7-C8-C9,122.9
C7-C8-C3,115.7
C9-C8-C3,121.4
C8-C9-C10,112.1